**Heats of reaction, calculated (isolated molecules, 298.15 K, machine-learned potential, ±3 kJ/mol)**

| reaction | ΔH (kJ/mol) | Gibbs energy of reaction (kJ/mol) | log10 K |
| --- | --- | --- | --- |
| CNc1ccc(F)[nH]1 + chlorine, ClCl = Fc1ccc(NCCl)[nH]1 + hydrogen chloride, Cl | -142 | -139 | 24.3 |
| CNc1ccc(F)[nH]1 + nitric acid, O[N+](=O)[O-] = CNc1[nH]c(F)cc1[N+](=O)[O-] + water, O | -149 | -144 | 25.1 |
| CNc1ccc(F)[nH]1 + nitric acid, O[N+](=O)[O-] = CNc1cc([N+](=O)[O-])c(F)[nH]1 + water, O | -118 | -113 | 19.7 |
| CNc1ccc(F)[nH]1 + chlorine, ClCl = CNc1[nH]c(F)cc1Cl + hydrogen chloride, Cl | -116 | -115 | 20.2 |
| CNc1ccc(F)[nH]1 + chlorine, ClCl = CNc1cc(Cl)c(F)[nH]1 + hydrogen chloride, Cl | -107 | -106 | 18.5 |